Calculated reaction energies (gas phase, 298.15 K, machine-learned potential, ±0.6 kcal/mol):

reaction: type; reaction enthalpy (kcal/mol); Gibbs energy of reaction (kcal/mol)
- C=COC(C=C)Oc1ccccc1 + water, O ⇌ C=CC(OCCO)Oc1ccccc1: addition of water to the C=C bond; -7.1; 5.1
- C=COC(C=C)Oc1ccccc1 + chlorine, ClCl ⇌ C=COC(Cl)(C=C)Oc1ccccc1 + hydrogen chloride, Cl: chlorination of a saturated carbon; -28.8; -27.9
- C=COC(C=C)Oc1ccccc1 + hydrogen, [H][H] ⇌ C=COC(CC)Oc1ccccc1: hydrogenation of the C=C bond; -32.7; -23.9
- C=COC(C=C)Oc1ccccc1 + nitric acid, O[N+](=O)[O-] ⇌ C=COC(C=C)Oc1cccc([N+](=O)[O-])c1 + water, O: nitration of the aromatic ring with nitric acid; -30.1; -27.9
- C=COC(C=C)Oc1ccccc1 + hydrogen chloride, Cl ⇌ C=CC(Oc1ccccc1)OC(C)Cl: addition of hydrogen chloride to the C=C bond; -18.3; -6.9
- C=COC(C=C)Oc1ccccc1 + bromine, BrBr ⇌ C=CC(Oc1ccccc1)OC(Br)CBr: addition of bromine to the C=C bond; -26.9; -14.6
- C=COC(C=C)Oc1ccccc1 + chlorine, ClCl ⇌ C=COC(C=C)Oc1cccc(Cl)c1 + hydrogen chloride, Cl: chlorination of the aromatic ring; -29.3; -28.6
- C=COC(C=C)Oc1ccccc1 + methane, C ⇌ propene, C=CC + C=COCOc1ccccc1: exchange of groups with methane; 4.8; 3.1
- C=COC(C=C)S(C)=O + hydrogen chloride, Cl ⇌ C=COC(CCCl)S(C)=O: addition of hydrogen chloride to the C=C bond; -15.2; -4.5
- C=COC(C=C)S(C)=O + 1,3-butadiene, C=CC=C ⇌ C=CC(OC1CC=CCC1)S(C)=O: Diels-Alder reaction with 1,3-butadiene; -40.3; -25.5
- C=COC(C=C)S(C)=O + bromine, BrBr ⇌ C=COC(C(Br)CBr)S(C)=O: addition of bromine to the C=C bond; -26.4; -15.3
- C=COC(C=C)S(C)=O + hydrogen, [H][H] ⇌ C=COC(CC)S(C)=O: hydrogenation of the C=C bond; -31.0; -23.0
- C=COC(C=C)S(C)=O + bromine, BrBr ⇌ C=CC(OC(Br)CBr)S(C)=O: addition of bromine to the C=C bond; -28.2; -16.8
- C=COC(C=C)S(C)=O + water, O ⇌ C=CC(OC(C)O)S(C)=O: addition of water to the C=C bond; -18.7; -7.8
- C=COC(C=C)S(C)=O + 1,3-butadiene, C=CC=C ⇌ C=COC(C1CC=CCC1)S(C)=O: Diels-Alder reaction with 1,3-butadiene; -39.9; -25.4
- C=COC(C=C)S(C)=O + water, O ⇌ C=COC(C(C)O)S(C)=O: addition of water to the C=C bond; -13.9; -3.0
- C=COC(C=C)SC + methane, C ⇌ ethylene, C=C + C=COC(C)SC: exchange of groups with methane; 4.6; 3.3
- C=COC(C=C)SC + chlorine, ClCl ⇌ C=COC(Cl)(C=C)SC + hydrogen chloride, Cl: chlorination of a saturated carbon; -30.4; -29.6
- C=COC(C=C)SC + hydrogen chloride, Cl ⇌ C=COC(CCCl)SC: addition of hydrogen chloride to the C=C bond; -15.8; -5.5
- C=COC(C=C)SC + water, O ⇌ C=CC(OC(C)O)SC: addition of water to the C=C bond; -19.2; -7.6
- C=COC(C=C)SC + bromine, BrBr ⇌ C=CC(OC(Br)CBr)SC: addition of bromine to the C=C bond; -28.3; -16.6
- C=COC(C=C)SC + 1,3-butadiene, C=CC=C ⇌ C=CC(OC1CC=CCC1)SC: Diels-Alder reaction with 1,3-butadiene; -39.7; -25.0
- C=COC(C=C)SC + chlorine, ClCl ⇌ C=COC(C=C)SCCl + hydrogen chloride, Cl: chlorination of a saturated carbon; -26.6; -25.8
- C=COC(C=C)SC + hydrogen peroxide, OO ⇌ C=COC(C=C)S(C)=O + water, O: oxidation of the sulfur atom with hydrogen peroxide; -50.1; -48.4
- C=COC(C=C)[Si](C)(C)C + chlorine, ClCl ⇌ C=COC(C=C)[Si](C)(C)CCl + hydrogen chloride, Cl: chlorination of a saturated carbon; -25.8; -25.2
- C=COC(C=C)[Si](C)(C)C + bromine, BrBr ⇌ C=COC(C(Br)CBr)[Si](C)(C)C: addition of bromine to the C=C bond; -27.3; -14.8
- C=COC(C=C)[Si](C)(C)C + methane, C ⇌ propene, C=CC + C=COC[Si](C)(C)C: exchange of groups with methane; 4.6; 2.0
- C=COC(C=C)[Si](C)(C)C + bromine, BrBr ⇌ C=CC(OC(Br)CBr)[Si](C)(C)C: addition of bromine to the C=C bond; -28.4; -16.7
- C=COC(C=C)[Si](C)(C)C + hydrogen chloride, Cl ⇌ C=CC(OC(C)Cl)[Si](C)(C)C: addition of hydrogen chloride to the C=C bond; -18.6; -8.2
- C=COC(C=C)[Si](C)(C)C + chlorine, ClCl ⇌ C=COC(Cl)(C=C)[Si](C)(C)C + hydrogen chloride, Cl: chlorination of a saturated carbon; -32.3; -31.6
- C=COC(C=C)[Si](C)(C)C + hydrogen bromide, Br ⇌ C=COC(CCBr)[Si](C)(C)C: addition of hydrogen bromide to the C=C bond; -14.7; -4.8
- C=COC(C=C)[Si](C)(C)C + water, O ⇌ C=COC(CCO)[Si](C)(C)C: addition of water to the C=C bond; -7.1; 4.8
- C=COC(C=C)c1ccc(C#N)cc1 + nitric acid, O[N+](=O)[O-] ⇌ C=COC(C=C)c1ccc(C#N)c([N+](=O)[O-])c1 + water, O: nitration of the aromatic ring with nitric acid; -23.5; -22.0
- C=COC(C=C)c1ccc(C#N)cc1 + chlorine, ClCl ⇌ C=COC(C=C)c1ccc(C#N)c(Cl)c1 + hydrogen chloride, Cl: chlorination of the aromatic ring; -27.3; -26.7
- C=COC(C=C)c1ccc(C#N)cc1 + hydrogen bromide, Br ⇌ C=COC(CCBr)c1ccc(C#N)cc1: addition of hydrogen bromide to the C=C bond; -18.3; -7.7
- C=COC(C=C)c1ccc(C#N)cc1 + hydrogen chloride, Cl ⇌ C=COC(c1ccc(C#N)cc1)C(C)Cl: addition of hydrogen chloride to the C=C bond; -17.3; -6.4
- C=COC(C=C)c1ccc(C#N)cc1 + bromine, BrBr ⇌ C=CC(OC(Br)CBr)c1ccc(C#N)cc1: addition of bromine to the C=C bond; -29.4; -17.6
- C=COC(C=C)c1ccc(C#N)cc1 + hydrogen, [H][H] ⇌ C=CC(OCC)c1ccc(C#N)cc1: hydrogenation of the C=C bond; -27.9; -19.8
- C=COC(C=C)c1ccc(C#N)cc1 + chlorine, ClCl ⇌ C=COC(C=C)c1ccc(C#N)cc1Cl + hydrogen chloride, Cl: chlorination of the aromatic ring; -28.4; -27.7
- C=COC(C=C)c1ccc(C#N)cc1 + methane, C ⇌ C=CCOC=C + Cc1ccc(C#N)cc1: exchange of groups with methane; 4.2; 1.0
- C=COC(C=C)c1ccc(C(F)(F)F)cc1 + hydrogen, [H][H] ⇌ C=CC(OCC)c1ccc(C(F)(F)F)cc1: hydrogenation of the C=C bond; -27.9; -19.8
- C=COC(C=C)c1ccc(C(F)(F)F)cc1 + chlorine, ClCl ⇌ C=COC(C=C)c1ccc(C(F)(F)F)cc1Cl + hydrogen chloride, Cl: chlorination of the aromatic ring; -27.4; -27.3
- C=COC(C=C)c1ccc(C(F)(F)F)cc1 + bromine, BrBr ⇌ C=COC(c1ccc(C(F)(F)F)cc1)C(Br)CBr: addition of bromine to the C=C bond; -29.9; -17.8
- C=COC(C=C)c1ccc(C(F)(F)F)cc1 + methane, C ⇌ C=CCOC=C + Cc1ccc(C(F)(F)F)cc1: exchange of groups with methane; 4.4; 0.9
- C=COC(C=C)c1ccc(C(F)(F)F)cc1 + water, O ⇌ C=COC(c1ccc(C(F)(F)F)cc1)C(C)O: addition of water to the C=C bond; -14.3; -3.0
- C=COC(C=C)c1ccc(C(F)(F)F)cc1 + methane, C ⇌ propene, C=CC + C=COCc1ccc(C(F)(F)F)cc1: exchange of groups with methane; 4.9; 2.6
- C=COC(C=C)c1ccc(C(F)(F)F)cc1 + bromine, BrBr ⇌ C=CC(OC(Br)CBr)c1ccc(C(F)(F)F)cc1: addition of bromine to the C=C bond; -29.5; -17.6
- C=COC(C=C)c1ccc(C(F)(F)F)cc1 + nitric acid, O[N+](=O)[O-] ⇌ C=COC(C=C)c1ccc(C(F)(F)F)c([N+](=O)[O-])c1 + water, O: nitration of the aromatic ring with nitric acid; -21.9; -20.2
- C=COC(C=C)c1ccc([N+](=O)[O-])cc1 + bromine, BrBr ⇌ C=COC(c1ccc([N+](=O)[O-])cc1)C(Br)CBr: addition of bromine to the C=C bond; -29.8; -17.7
- C=COC(C=C)c1ccc([N+](=O)[O-])cc1 + hydrogen chloride, Cl ⇌ C=CC(OCCCl)c1ccc([N+](=O)[O-])cc1: addition of hydrogen chloride to the C=C bond; -10.9; -1.1
- C=COC(C=C)c1ccc([N+](=O)[O-])cc1 + hydrogen chloride, Cl ⇌ C=CC(OC(C)Cl)c1ccc([N+](=O)[O-])cc1: addition of hydrogen chloride to the C=C bond; -18.4; -7.8
- C=COC(C=C)c1ccc([N+](=O)[O-])cc1 + hydrogen, [H][H] ⇌ C=CC(OCC)c1ccc([N+](=O)[O-])cc1: hydrogenation of the C=C bond; -28.1; -20.3
- C=COC(C=C)c1ccc([N+](=O)[O-])cc1 + hydrogen, [H][H] ⇌ C=COC(CC)c1ccc([N+](=O)[O-])cc1: hydrogenation of the C=C bond; -32.6; -24.0
- C=COC(C=C)c1ccc([N+](=O)[O-])cc1 + bromine, BrBr ⇌ C=CC(OC(Br)CBr)c1ccc([N+](=O)[O-])cc1: addition of bromine to the C=C bond; -29.3; -17.6
- C=COC(C=C)c1ccc([N+](=O)[O-])cc1 + hydrogen bromide, Br ⇌ C=COC(c1ccc([N+](=O)[O-])cc1)C(C)Br: addition of hydrogen bromide to the C=C bond; -19.4; -8.3
- C=COC(C=C)c1ccc([N+](=O)[O-])cc1 + chlorine, ClCl ⇌ C=COC(C=C)c1ccc([N+](=O)[O-])c(Cl)c1 + hydrogen chloride, Cl: chlorination of the aromatic ring; -22.2; -21.5
- C=COC(C=C)c1ccccc1 + bromine, BrBr ⇌ C=COC(c1ccccc1)C(Br)CBr: addition of bromine to the C=C bond; -29.1; -18.0
- C=COC(C=C)c1ccccc1 + hydrogen bromide, Br ⇌ C=COC(c1ccccc1)C(C)Br: addition of hydrogen bromide to the C=C bond; -19.9; -9.0
- C=COC(C=C)c1ccccc1 + bromine, BrBr ⇌ C=CC(OC(Br)CBr)c1ccccc1: addition of bromine to the C=C bond; -30.0; -18.4
- C=COC(C=C)c1ccccc1 + hydrogen chloride, Cl ⇌ C=CC(OCCCl)c1ccccc1: addition of hydrogen chloride to the C=C bond; -11.0; -0.5
- C=COC(C=C)c1ccccc1 + hydrogen, [H][H] ⇌ C=CC(OCC)c1ccccc1: hydrogenation of the C=C bond; -27.7; -19.7
- C=COC(C=C)c1ccccc1 + water, O ⇌ C=CC(OCCO)c1ccccc1: addition of water to the C=C bond; -6.9; 3.9
- C=COC(C=C)c1ccccc1 + water, O ⇌ C=COC(CCO)c1ccccc1: addition of water to the C=C bond; -11.2; 0.2
- C=COC(C=C)c1ccccc1 + 1,3-butadiene, C=CC=C ⇌ C=COC(c1ccccc1)C1CC=CCC1: Diels-Alder reaction with 1,3-butadiene; -41.8; -26.9
- C=COC(Cl)C=C + hydrogen chloride, Cl ⇌ C=CC(Cl)OCCCl: addition of hydrogen chloride to the C=C bond; -12.6; -2.3
- C=COC(Cl)C=C + water, O ⇌ C=CC(Cl)OCCO: addition of water to the C=C bond; -8.5; 2.2
- C=COC(Cl)C=C + 1,3-butadiene, C=CC=C ⇌ C=CC(Cl)OC1CC=CCC1: Diels-Alder reaction with 1,3-butadiene; -40.4; -25.9
- C=COC(Cl)C=C + methane, C ⇌ ethylene, C=C + C=COC(C)Cl: exchange of groups with methane; 2.4; 1.7
- C=COC(Cl)C=C + hydrogen bromide, Br ⇌ C=COC(Cl)C(C)Br: addition of hydrogen bromide to the C=C bond; -19.8; -8.8
- C=COC(Cl)C=C + water, O ⇌ C=COC(O)C=C + hydrogen chloride, Cl: exchange of chlorine for hydroxyl; -0.1; 0.6
- C=COC(Cl)C=C + hydrogen chloride, Cl ⇌ C=COC(Cl)CCCl: addition of hydrogen chloride to the C=C bond; -15.9; -5.5
- C=COC(Cl)C=C + 1,3-butadiene, C=CC=C ⇌ C=COC(Cl)C1CC=CCC1: Diels-Alder reaction with 1,3-butadiene; -42.0; -27.0
- C=COC(F)C=C + water, O ⇌ C=CC(F)OCCO: addition of water to the C=C bond; -8.3; 2.3
- C=COC(F)C=C + hydrogen bromide, Br ⇌ C=CC(F)OC(C)Br: addition of hydrogen bromide to the C=C bond; -20.1; -9.7
- C=COC(F)C=C + methane, C ⇌ ethylene, C=C + C=COC(C)F: exchange of groups with methane; 1.8; 1.1
- C=COC(F)C=C + hydrogen chloride, Cl ⇌ C=CC(F)OC(C)Cl: addition of hydrogen chloride to the C=C bond; -18.7; -8.3
- C=COC(F)C=C + hydrogen bromide, Br ⇌ C=CC(F)OCCBr: addition of hydrogen bromide to the C=C bond; -14.3; -4.0
- C=COC(F)C=C + bromine, BrBr ⇌ C=COC(F)C(Br)CBr: addition of bromine to the C=C bond; -27.9; -16.3
- C=COC(F)C=C + bromine, BrBr ⇌ C=CC(F)OC(Br)CBr: addition of bromine to the C=C bond; -26.6; -15.5
- C=COC(F)C=C + 1,3-butadiene, C=CC=C ⇌ C=COC(F)C1CC=CCC1: Diels-Alder reaction with 1,3-butadiene; -42.0; -27.1
- C=COC([SiH3])C=C + hydrogen chloride, Cl ⇌ C=COC([SiH3])C(C)Cl: addition of hydrogen chloride to the C=C bond; -16.1; -5.3
- C=COC([SiH3])C=C + hydrogen chloride, Cl ⇌ C=COC([SiH3])CCCl: addition of hydrogen chloride to the C=C bond; -14.7; -4.3
- C=COC([SiH3])C=C + 1,3-butadiene, C=CC=C ⇌ C=COC([SiH3])C1CC=CCC1: Diels-Alder reaction with 1,3-butadiene; -39.1; -24.3
- C=COC([SiH3])C=C + methane, C ⇌ propene, C=CC + C=COC[SiH3]: exchange of groups with methane; 3.9; 1.7
- C=COC([SiH3])C=C + bromine, BrBr ⇌ C=COC([SiH3])C(Br)CBr: addition of bromine to the C=C bond; -27.4; -15.7
- C=COC([SiH3])C=C + water, O ⇌ C=CC([SiH3])OC(C)O: addition of water to the C=C bond; -17.7; -6.7
- C=COC([SiH3])C=C + hydrogen bromide, Br ⇌ C=CC([SiH3])OCCBr: addition of hydrogen bromide to the C=C bond; -13.1; -3.1
- C=COC([SiH3])C=C + hydrogen bromide, Br ⇌ C=CC([SiH3])OC(C)Br: addition of hydrogen bromide to the C=C bond; -20.2; -9.9
- C=CC=COP(=O)(O)O + ethylene, C=C ⇌ O=P(O)(O)OC1C=CCCC1: Diels-Alder reaction with ethylene; -41.5; -27.2
- C=CC=COP(=O)(O)O + methane, C ⇌ ethylene, C=C + CC=COP(=O)(O)O: exchange of groups with methane; 8.7; 7.4
- C=CC=COP(=O)(O)O + hydrogen, [H][H] ⇌ C=CCCOP(=O)(O)O: hydrogenation of the C=C bond; -25.0; -16.3
- C=CC=COP(=O)(O)O + water, O ⇌ C=CC=CO + phosphoric acid, O=P(O)(O)O: hydrolysis of the phosphate; -0.8; -1.4
- C=CC=COP(=O)(O)O + hydrogen bromide, Br ⇌ C=CC(Br)COP(=O)(O)O: addition of hydrogen bromide to the C=C bond; -11.4; -0.1
- C=CC=COP(=O)(O)O + water, O ⇌ O=P(O)(O)OC=CCCO: addition of water to the C=C bond; -9.8; 2.8
- C=CC=COP(=O)(O)O + hydrogen bromide, Br ⇌ CC(Br)C=COP(=O)(O)O: addition of hydrogen bromide to the C=C bond; -14.0; -3.0
- C=CC=COP(=O)(O)O + bromine, BrBr ⇌ O=P(O)(O)OC=CC(Br)CBr: addition of bromine to the C=C bond; -24.5; -13.1